Calculated proton affinities (gas phase, 298.15 K, machine-learned potential, ±0.5 kcal/mol)

**COC(=O)c1ccc(C=O)o1**

| ion formed | atom | proton affinity (kcal/mol) |
| --- | --- | --- |
| COC(=O)c1ccc(C=[OH+])o1 | O | 200.1 |
| COC(=[OH+])c1ccc(C=O)o1 | O | 199.1 |
| C[OH+]C(=O)c1ccc(C=O)o1 | O | 178.6 |

**NC(C(=O)O)C(=O)NCC=O**

| ion formed | atom | proton affinity (kcal/mol) |
| --- | --- | --- |
| [NH3+]C(C(=O)O)C(=O)NCC=O | N | 217.0 |
| NC(C(=O)O)C(=[OH+])NCC=O | O | 213.1 |

**CC(CF)CC=O**

| ion formed | atom | proton affinity (kcal/mol) |
| --- | --- | --- |
| CC(CF)CC=[OH+] | O | 196.3 |

**NC(=O)CC#CCC1CC1**

| ion formed | atom | proton affinity (kcal/mol) |
| --- | --- | --- |
| NC(=[OH+])CC#CCC1CC1 | O | 212.7 |

**Cc1ncc(NC(=O)NCc2cnsn2)cc1C#N**

| ion formed | atom | proton affinity (kcal/mol) |
| --- | --- | --- |
| Cc1[nH+]cc(NC(=O)NCc2cnsn2)cc1C#N | N | 224.9 |
| Cc1ncc(NC(=[OH+])NCc2cnsn2)cc1C#N | O | 216.3 |
| Cc1ncc(NC(=O)NCc2cns[nH+]2)cc1C#N | N | 211.4 |
| Cc1ncc(NC(=O)NCc2c[nH+]sn2)cc1C#N | N | 203.2 |
| Cc1ncc(NC(=O)NCc2cnsn2)cc1C#[NH+] | N | 199.1 |

**COc1cccc(OCC#N)c1**

| ion formed | atom | proton affinity (kcal/mol) |
| --- | --- | --- |
| COc1cccc(OCC#[NH+])c1 | N | 187.4 |
| C[OH+]c1cccc(OCC#N)c1 | O | 186.0 |
| COc1cccc([OH+]CC#N)c1 | O | 178.0 |

**CSC1CCN(C(C)C)C(=O)C1**

| ion formed | atom | proton affinity (kcal/mol) |
| --- | --- | --- |
| CSC1CCN(C(C)C)C(=[OH+])C1 | O | 225.1 |
| C[SH+]C1CCN(C(C)C)C(=O)C1 | S | 200.5 |

**CP(C)C(CN)CC(F)F**

| ion formed | atom | proton affinity (kcal/mol) |
| --- | --- | --- |
| C[PH+](C)C(CN)CC(F)F | P | 230.9 |
| CP(C)C(C[NH3+])CC(F)F | N | 227.7 |

**O=Cc1cccnc1C(F)(F)F**

| ion formed | atom | proton affinity (kcal/mol) |
| --- | --- | --- |
| O=Cc1ccc[nH+]c1C(F)(F)F | N | 207.4 |
| [OH+]=Cc1cccnc1C(F)(F)F | O | 188.3 |

**Sc1cc2ccc(Cl)cc2o1**

| ion formed | atom | proton affinity (kcal/mol) |
| --- | --- | --- |
| [SH2+]c1cc2ccc(Cl)cc2o1 | S | 181.5 |